## Computed isomers (isolated molecules, 298.15 K)

### C6H5F3N2O (±0.2 kcal/mol)

isomer: ΔH relative to the lowest isomer listed (kcal/mol)
O/N=C(\F)c1cccn1C(F)F: 0.0
O/N=C(/F)c1cccn1C(F)F: 3.4

### C7H13NO3 (±0.2 kcal/mol)

CN(C)/C=C/C(=O)OCCO: 0.0
CN(C)/C=C\C(=O)OCCO: 5.7

### C10H11NO2 (±0.6 kcal/mol)

Nc1ccc(/C=C/CC(=O)O)cc1: 0.0
CC(=O)O/C=C\c1ccc(N)cc1: 7.4
CC(=O)N/C=C\Oc1ccccc1: 15.3
CC(=O)/C=N/COc1ccccc1: 29.4
CC(=O)/C=C/OCc1ccncc1: 31.5
C=C[C@H](O/C=C\O)c1ccncc1: 51.1

### C10H18N3P (±0.2 kcal/mol)

CN(C)[C@H](NN)[P@](C)c1ccccc1: 0.0
CN(C)[C@H](NN)[P@@](C)c1ccccc1: 1.9

### C11H16N4O3 (±0.3 kcal/mol)

CC(=O)[C@H]1C[C@@]1(CN(C)C)NC(=O)c1ncno1: 0.0
CC(=O)[C@H]1C[C@]1(CN(C)C)NC(=O)c1ncno1: 0.4

### C8H17BO3 (±0.2 kcal/mol)

CCO[C@H]1CCC[C@@H](B(O)O)C1: 0.0
CCO[C@H]1CCC[C@H](B(O)O)C1: 2.9